Conformers of O=C(O)[C@]12NCCCC[C@@H]1[C@@H](F)CN2C(F)(F)C(F)(F)F (computed, gas phase, atoms numbered as in the SMILES, hydrogens last, machine-learned potential, ±0.4 kJ/mol)

| conformer | shape | ΔE (kJ/mol) |
| --- | --- | --- |
| 1 | O1-C2-O3-H22 177°; O1-C2-C4-N5 -176°; C13-N14-C15-F16 -163°; N14-C15-C18-F19 -179°; hydrogen bond O3-H···N5 1.83 Å | 0.0 |
| 2 | O1-C2-O3-H22 -1°; O1-C2-C4-N5 12°; C13-N14-C15-F16 -160°; N14-C15-C18-F19 -58° | 9.2 |
| 3 | O1-C2-O3-H22 179°; O1-C2-C4-N5 172°; C13-N14-C15-F16 -69°; N14-C15-C18-F19 -164°; hydrogen bond O3-H···N5 1.88 Å | 14.4 |
| 4 | O1-C2-O3-H22 3°; O1-C2-C4-N5 172°; C13-N14-C15-F16 -171°; N14-C15-C18-F19 -65° | 14.8 |
| 5 | O1-C2-O3-H22 4°; O1-C2-C4-N5 168°; C13-N14-C15-F16 -70°; N14-C15-C18-F19 79° | 16.7 |